Reaction thermochemistry (computed, gas phase, 298.15 K, ±0.9 kcal/mol):

| reaction | reaction enthalpy (kcal/mol) |
| --- | --- |
| CS(=O)(=O)c1cc(=O)c2ccccc2o1 + O[N+](=O)[O-] ⇌ CS(=O)(=O)c1cc(=O)c2cc([N+](=O)[O-])ccc2o1 + O | -27.8 |
| CS(=O)(=O)c1cc(=O)c2ccccc2o1 + ClCl ⇌ O=c1cc(S(=O)(=O)CCl)oc2ccccc12 + Cl | -22.4 |
| CS(=O)(=O)c1cc(=O)c2ccccc2o1 + ClCl ⇌ CS(=O)(=O)c1cc(=O)c2ccc(Cl)cc2o1 + Cl | -28.3 |
| CS(=O)(=O)c1cc(=O)c2ccccc2o1 + ClCl ⇌ CS(=O)(=O)c1cc(=O)c2cc(Cl)ccc2o1 + Cl | -27.9 |
| CS(=O)(=O)c1cc(=O)c2ccccc2o1 + O[N+](=O)[O-] ⇌ CS(=O)(=O)c1cc(=O)c2ccc([N+](=O)[O-])cc2o1 + O | -27.2 |